## Computed bond dissociation enthalpies (isolated molecules, 298.15 K, from a machine-learned potential, ±0.02 eV)

### O=C(O)c1cnc(Br)cn1

bond: radicals formed, bond dissociation enthalpy (eV)
- O-H: [O]C(=O)c1cnc(Br)cn1 + [H], 4.871
- C-O: O=[C]c1cnc(Br)cn1 + [OH], 4.837
- C-H: O=C(O)c1[c]nc(Br)cn1 + [H], 4.813
- C-H: O=C(O)c1cnc(Br)[c]n1 + [H], 4.788
- C-C: O=[C]O + Brc1cn[c]cn1, 4.384
- C-Br: O=C(O)c1cn[c]cn1 + [Br], 3.344

### O=C(O)c1cnc(C(F)(F)F)cn1

- C-F: O=C(O)c1cnc([C](F)F)cn1 + [F], 5.020
- O-H: [O]C(=O)c1cnc(C(F)(F)F)cn1 + [H], 4.890
- C-O: O=[C]c1cnc(C(F)(F)F)cn1 + [OH], 4.879
- C-H: O=C(O)c1[c]nc(C(F)(F)F)cn1 + [H], 4.817
- C-H: O=C(O)c1cnc(C(F)(F)F)[c]n1 + [H], 4.792
- C-C: O=C(O)c1cn[c]cn1 + F[C](F)F, 4.444
- C-C: O=[C]O + FC(F)(F)c1cn[c]cn1, 4.328

### O=C(O)c1cnc(CO)cn1

- O-H: [O]C(=O)c1cnc(CO)cn1 + [H], 4.874
- C-O: O=[C]c1cnc(CO)cn1 + [OH], 4.843
- C-H: O=C(O)c1[c]nc(CO)cn1 + [H], 4.791
- C-H: O=C(O)c1cnc(CO)[c]n1 + [H], 4.717
- O-H: [O]Cc1cnc(C(=O)O)cn1 + [H], 4.603
- C-C: O=[C]O + OCc1cn[c]cn1, 4.407
- C-C: O=C(O)c1cn[c]cn1 + [CH2]O, 4.246
- C-O: [CH2]c1cnc(C(=O)O)cn1 + [OH], 3.567
- C-H: O=C(O)c1cnc([CH]O)cn1 + [H], 3.329

### O=C(O)c1cnc(Cl)cn1

- O-H: [O]C(=O)c1cnc(Cl)cn1 + [H], 4.870
- C-O: O=[C]c1cnc(Cl)cn1 + [OH], 4.836
- C-H: O=C(O)c1[c]nc(Cl)cn1 + [H], 4.813
- C-H: O=C(O)c1cnc(Cl)[c]n1 + [H], 4.786
- C-C: O=[C]O + Clc1cn[c]cn1, 4.394
- C-Cl: O=C(O)c1cn[c]cn1 + [Cl], 4.007